# Calculated conformers (isolated molecules, atoms numbered as in the SMILES, hydrogens last, from a machine-learned potential, ±0.4 kJ/mol)

## CCN[C@H]1CCC[C@H]2O[C@H](COc3cccc(OC)c3)CC[C@@H]21

conformer: shape, relative energy (kJ/mol)
1: C1-C2-N3-C4 176°; C2-N3-C4-C5 135°; O9-C10-C11-O12 -78°; C10-C11-O12-C13 179°; C11-O12-C13-C14 0°; N3 on C4 equatorial; O9 on C8 equatorial; C22 on C23 equatorial; C7 on C8 equatorial; C11 on C10 axial; C4 on C23 equatorial, 0.0
2: C1-C2-N3-C4 166°; C2-N3-C4-C5 68°; O9-C10-C11-O12 171°; C10-C11-O12-C13 -180°; C11-O12-C13-C14 0°, 1.4
3: C1-C2-N3-C4 179°; C2-N3-C4-C5 65°; O9-C10-C11-O12 -72°; C10-C11-O12-C13 177°; C11-O12-C13-C14 3°, 5.7
4: C1-C2-N3-C4 178°; C2-N3-C4-C5 65°; O9-C10-C11-O12 169°; C10-C11-O12-C13 -81°; C11-O12-C13-C14 -1°, 7.0
5: C1-C2-N3-C4 -70°; C2-N3-C4-C5 105°; O9-C10-C11-O12 171°; C10-C11-O12-C13 -80°; C11-O12-C13-C14 178°, 12.9

## CCN[C@H]1CCC[C@H]2O[C@@H](COc3cccc(OC)c3)CC[C@H]21

1: C1-C2-N3-C4 -179°; C2-N3-C4-C5 71°; O9-C10-C11-O12 -75°; C10-C11-O12-C13 -78°; C11-O12-C13-C14 178°, 0.0
2: C1-C2-N3-C4 -62°; C2-N3-C4-C5 99°; O9-C10-C11-O12 178°; C10-C11-O12-C13 -178°; C11-O12-C13-C14 -3°, 1.0
3: C1-C2-N3-C4 -180°; C2-N3-C4-C5 92°; O9-C10-C11-O12 -171°; C10-C11-O12-C13 179°; C11-O12-C13-C14 0°, 3.5
4: C1-C2-N3-C4 169°; C2-N3-C4-C5 66°; O9-C10-C11-O12 -179°; C10-C11-O12-C13 -177°; C11-O12-C13-C14 1°, 5.8
5: C1-C2-N3-C4 -55°; C2-N3-C4-C5 171°; O9-C10-C11-O12 180°; C10-C11-O12-C13 -179°; C11-O12-C13-C14 179°, 6.8

## CC(C)(CC(=O)N[C@H]1O[C@]2(NN)C[C@@H]3CCN[C@@H]3[C@H]12)c1nnc[nH]1

1: C1-C2-C4-C5 45°; C2-C4-C5-O6 -98°; C4-C5-N7-C8 -169°; C5-N7-C8-O9 81°; O9-C10-N11-N12 43°; hydrogen bond N7-H···N21 2.06 Å; hydrogen bond N12-H···O9 2.28 Å, 0.0
2: C1-C2-C4-C5 -164°; C2-C4-C5-O6 -79°; C4-C5-N7-C8 -164°; C5-N7-C8-O9 89°; O9-C10-N11-N12 -70°; hydrogen bond N24-H···O6 1.82 Å, 5.5
3: C1-C2-C4-C5 167°; C2-C4-C5-O6 -96°; C4-C5-N7-C8 -178°; C5-N7-C8-O9 -65°; O9-C10-N11-N12 -69°; hydrogen bond N7-H···N21 2.08 Å; hydrogen bond N11-H···O6 2.03 Å, 5.5
4: C1-C2-C4-C5 -87°; C2-C4-C5-O6 66°; C4-C5-N7-C8 -14°; C5-N7-C8-O9 60°; O9-C10-N11-N12 -74°; hydrogen bond N12-H···N21 2.23 Å; hydrogen bond N24-H···O6 2.13 Å, 8.2
5: C1-C2-C4-C5 -42°; C2-C4-C5-O6 -48°; C4-C5-N7-C8 172°; C5-N7-C8-O9 -62°; O9-C10-N11-N12 -60°; hydrogen bond N11-H···O6 2.06 Å; hydrogen bond N24-H···O6 1.87 Å, 12.6

## O=C(CCO)OB(O)c1cccc2c1CCCC2

1: O1-C2-C3-C4 -166°; C2-C3-C4-O5 62°; C3-C4-O5-H23 -74°; O1-C2-O6-B7 -2°; C2-O6-B7-O8 1°; hydrogen bond O8-H···O1 1.82 Å, 0.0
2: O1-C2-C3-C4 24°; C2-C3-C4-O5 71°; C3-C4-O5-H23 -162°; O1-C2-O6-B7 -1°; C2-O6-B7-O8 -1°; hydrogen bond O8-H···O1 1.82 Å, 1.7
3: O1-C2-C3-C4 120°; C2-C3-C4-O5 -54°; C3-C4-O5-H23 -63°; O1-C2-O6-B7 -5°; C2-O6-B7-O8 1°; hydrogen bond O8-H···O1 1.83 Å, 2.9
4: O1-C2-C3-C4 -2°; C2-C3-C4-O5 64°; C3-C4-O5-H23 -69°; O1-C2-O6-B7 -1°; C2-O6-B7-O8 0°; hydrogen bond O5-H···O1 2.23 Å; hydrogen bond O8-H···O1 1.86 Å, 4.6
5: O1-C2-C3-C4 -171°; C2-C3-C4-O5 -67°; C3-C4-O5-H23 70°; O1-C2-O6-B7 -21°; C2-O6-B7-O8 127°, 25.7

## CN(C)[C@H]1C(=O)OC[C@@H]1S

1: C1-N2-C4-C5 78°; C8-C9-S10-H21 -167°, 0.0
2: C1-N2-C4-C5 78°; C8-C9-S10-H21 61°, 4.5
3: C1-N2-C4-C5 80°; C8-C9-S10-H21 -57°, 4.5
4: C1-N2-C4-C5 52°; C8-C9-S10-H21 -55°, 6.4
5: C1-N2-C4-C5 -52°; C8-C9-S10-H21 -176°, 9.7

## CC[C@]1(NN)NCC[C@]23CC[C@H](F)[C@@]2(OC(F)(F)F)CSC[C@@H]13

1: C1-C2-C3-N4 55°; C2-C3-N4-N5 42°; C3-N4-N5-H30 -90°; C12-C14-O15-C16 68°; C14-O15-C16-F17 81°, 0.0
2: C1-C2-C3-N4 62°; C2-C3-N4-N5 -154°; C3-N4-N5-H30 -83°; C12-C14-O15-C16 70°; C14-O15-C16-F17 81°, 1.7
3: C1-C2-C3-N4 -179°; C2-C3-N4-N5 48°; C3-N4-N5-H30 152°; C12-C14-O15-C16 71°; C14-O15-C16-F17 83°, 2.6
4: C1-C2-C3-N4 171°; C2-C3-N4-N5 -68°; C3-N4-N5-H30 96°; C12-C14-O15-C16 68°; C14-O15-C16-F17 -160°, 3.0
5: C1-C2-C3-N4 -35°; C2-C3-N4-N5 -57°; C3-N4-N5-H30 -82°; C12-C14-O15-C16 71°; C14-O15-C16-F17 -159°, 4.6